# Binding of pairs of molecules, computed (gas phase, best geometry found, against the relaxed molecules far apart, ±0.4 kJ/mol)

pair                                                 binding energy (kJ/mol)  closest contact
O=[N+]([O-])[C@@H](F)Cl with CN (methylamine)        31                       H···N 2.61 Å
C=C(C)CC#N with CS (methanethiol)                    19                       N···H 2.65 Å
CC#C[SiH3] with S (hydrogen sulfide)                 12                       C···H 2.61 Å
CN(C)[C@@H](F)Cl with O=c1cc[nH]c(=O)[nH]1 (uracil)  38                       N···H 1.92 Å